Enthalpies of isomers of C4H10BNO3, computed (isolated molecules, 298.15 K, ±0.4 kcal/mol)

isomer,ΔH relative to the lowest isomer listed (kcal/mol)
CCOC(=N)CB(O)O,0.0
CCC(=N)OCB(O)O,2.3
OB(O)[C@@H]1CCNCO1,8.1
OB(O)[C@@H]1CNCOC1,8.5
OB(O)[C@@H]1CCOCN1,8.9